Calculated geometry (isolated molecules, Å, at the energy minimum)

31
C13H14O3S
C -1.36 -0.05 -2.72
S -0.06 -1.21 -0.60
H -2.88 -1.25 1.85
H 0.15 -4.03 3.36
H 2.16 4.77 0.50
C 3.41 3.06 0.15
O -1.26 -2.57 1.74
C -1.54 -0.80 0.25
O -2.76 -2.93 3.40
H -1.49 -1.03 -3.17
H -2.09 0.05 -0.10
H -2.14 1.88 -2.45
H -3.14 0.73 -3.51
C 1.06 3.16 -0.38
H 4.30 3.52 0.55
C 2.21 3.76 0.13
H -1.24 -4.91 4.04
C -2.26 0.91 -2.90
H -0.80 -5.08 2.32
C -1.75 -3.24 2.82
H 2.37 0.13 -1.20
C -1.98 -1.48 1.30
H 4.38 1.20 -0.31
H 0.12 3.69 -0.41
C -0.12 0.09 -1.89
C -0.85 -4.39 3.16
C 2.31 1.15 -0.85
C 3.45 1.76 -0.33
O -0.07 1.39 -1.37
C 1.12 1.86 -0.87
H 0.76 -0.13 -2.50

Structure: C=C[C@@H](Oc1ccccc1)S/C=C\OC(C)=O

19
C5H9BO2S2
H -1.23 1.30 2.29
O 1.34 2.71 0.39
H -3.11 -2.64 -1.03
H 2.46 -2.00 -1.80
H -1.10 -1.06 -1.76
B 0.44 2.62 1.41
H 1.85 3.52 0.44
C 0.53 -2.20 -0.99
H 1.15 -0.94 -2.56
C 1.43 -1.69 -1.82
H 0.81 -2.94 -0.25
H 0.33 0.45 -0.20
C -0.90 -1.78 -0.97
S -1.93 -3.26 -1.22
O 0.41 3.65 2.32
C -0.49 1.39 1.50
C -0.40 0.40 0.60
H -0.23 3.52 3.01
S -1.37 -1.05 0.63

Structure: C=C[C@@H](S)S/C=C/B(O)O

18
C6H10S2
H 2.91 1.04 -2.34
H 0.08 0.17 1.94
C 0.47 -0.41 -0.81
S 0.03 -1.64 0.36
S -1.03 -1.63 3.10
C -0.66 -0.58 1.67
C 1.63 -0.43 -1.47
C -2.07 1.39 1.12
H -2.73 -0.60 0.96
H -3.00 1.83 0.77
C -1.93 0.07 1.22
H 1.20 1.26 -2.71
H -0.28 0.34 -1.03
H 0.17 -2.21 3.15
H 2.13 -0.00 -3.51
C 1.98 0.52 -2.57
H 2.36 -1.20 -1.22
H -1.26 2.07 1.38

Structure: C=C[C@@H](S)S/C=C/C

18
C6H8O2S2
O 3.41 2.55 -0.86
C 2.55 1.74 -0.21
O 2.62 1.53 0.97
H 4.02 2.89 -0.19
H 0.63 0.12 0.42
H -1.76 -0.39 2.89
H -3.44 -1.32 -1.50
H -2.64 -0.01 0.63
C 0.64 0.33 -0.65
H 1.63 1.42 -2.18
S -2.70 -2.41 -1.23
C 1.57 1.16 -1.14
C -1.39 -0.96 2.05
C -1.87 -0.76 0.82
C -1.38 -1.51 -0.37
H -0.62 -1.69 2.24
H -0.67 -2.27 -0.08
S -0.60 -0.41 -1.61

Structure: C=C[C@@H](S)S/C=C/C(=O)O

19
C6H9NOS2
C -0.51 -0.42 -0.30
H 2.30 1.45 2.56
S 2.76 0.20 2.46
C -2.87 -0.09 0.31
H -4.34 -0.37 -1.12
H -2.08 -0.77 -1.65
H -4.88 0.14 0.44
O -2.61 0.27 1.45
C 2.37 0.64 -0.23
H 2.10 -1.24 0.74
H 3.26 0.77 -2.13
C 2.92 0.13 -1.33
H 0.24 -0.68 -1.03
H 2.24 1.72 -0.12
N -4.15 -0.19 -0.15
C -1.81 -0.46 -0.64
H 3.06 -0.93 -1.44
C 1.89 -0.18 0.91
S 0.11 0.04 1.26

Structure: C=C[C@@H](S)S/C=C\C(N)=O

21
C7H12S2
H -0.03 0.49 2.38
H -0.96 -1.58 3.56
C -0.61 0.21 1.51
H -2.14 -1.06 0.77
H -2.20 -2.57 2.78
C -0.23 0.75 0.34
H 0.59 2.44 -2.60
C -1.76 -0.72 1.73
S 1.21 -1.25 -2.01
C -1.35 -1.91 2.60
H 1.38 -1.07 -0.69
C 2.45 1.64 -2.05
H 0.62 1.42 0.29
H -2.57 -0.18 2.23
H 3.03 0.76 -1.79
C 0.31 0.30 -2.29
H -0.57 -2.49 2.11
C 1.15 1.55 -2.33
S -1.10 0.52 -1.16
H 2.95 2.59 -2.10
H -0.17 0.16 -3.26

Structure: C=C[C@@H](S)S/C=C\CC